Electron affinities of radicals (calculated, isolated molecules, 298.15 K, from a machine-learned potential, ±2 kJ/mol)

| radical | anion | electron affinity (kJ/mol) |
| --- | --- | --- |
| [NH]C(=O)C=CC=COc1ccccc1 | [NH-]C(=O)C=CC=COc1ccccc1 | 290.2 |